**Reaction thermochemistry (calculated, isolated molecules, 298.15 K, ±0.7 kcal/mol)**

reaction                                                                                                  type                                             heat of reaction (kcal/mol)  Gibbs energy of reaction (kcal/mol)
O=[N+]([O-])N1CCCO1 + chlorine (ClCl) ⇌ O=[N+]([O-])N1CC(Cl)CO1 + hydrogen chloride (Cl)                  chlorination of a saturated carbon               -26.9                        -26.1
CS(=O)(=O)C1CCN(O)CC1 + chlorine (ClCl) ⇌ O=S(=O)(CCl)C1CCN(O)CC1 + hydrogen chloride (Cl)                chlorination of a saturated carbon               -23.4                        -22.7
CC(OS(C)(=O)=O)C(=O)O + methylamine (CN) ⇌ CNC(=O)C(C)OS(C)(=O)=O + water (O)                             condensation of the acid with methylamine        -9.1                         -8.6
CC(=O)OCC(=O)NC[N+](=O)[O-] + chlorine (ClCl) ⇌ CC(=O)OC(Cl)C(=O)NC[N+](=O)[O-] + hydrogen chloride (Cl)  chlorination of a saturated carbon               -26.0                        -25.2
Oc1cncnc1 + chlorine (ClCl) ⇌ Oc1cnc(Cl)nc1 + hydrogen chloride (Cl)                                      chlorination of the aromatic ring                -28.9                        -28.4
NCCC=CCC1CC1 + hydrogen bromide (Br) ⇌ NCCC(Br)CCC1CC1                                                    addition of hydrogen bromide to the C=C bond     -16.6                        -5.6
C=CC(Br)OC(C)=N + chlorine (ClCl) ⇌ C=CC(Br)OC(=N)CCl + hydrogen chloride (Cl)                            chlorination of a saturated carbon               -25.5                        -24.9
C=CCC=CCOC(C)=O + 1,3-butadiene (C=CC=C) ⇌ C=CCC1CC=CCC1COC(C)=O                                          Diels-Alder reaction with 1,3-butadiene          -39.6                        -24.7
CSc1cccc(C(=O)COC(C)=O)c1 + methanol (CO) ⇌ COC(O)(COC(C)=O)c1cccc(SC)c1                                  addition of methanol to the carbonyl group       -10.2                        3.3
CS(=O)(=O)C1=CCCC1 + hydrogen bromide (Br) ⇌ CS(=O)(=O)C1CCCC1Br                                          addition of hydrogen bromide to the C=C bond     -17.2                        -5.9
CC(=O)OC1CC1C=CC(F)(F)F + 1,3-butadiene (C=CC=C) ⇌ CC(=O)OC1CC1C1CC=CCC1C(F)(F)F                          Diels-Alder reaction with 1,3-butadiene          -40.6                        -25.4
CN(N)c1ccccc1 + nitric acid (O[N+](=O)[O-]) ⇌ CN(N)c1ccccc1[N+](=O)[O-] + water (O)                       nitration of the aromatic ring with nitric acid  -26.2                        -24.3